**Computed geometry (gas phase, Å, at the energy minimum)**

**O=[N+]([O-])C/C(=N\O)OC(F)(F)F, C3H3F3N2O4**

15
O=[N+]([O-])C/C(=N\O)OC(F)(F)F
O -2.9840 -0.7480 1.3850
N -2.1008 -0.3925 0.6264
O -2.2486 0.1944 -0.4295
C -0.7006 -0.7315 1.0591
C 0.3019 -0.1838 0.1095
N 0.8966 -0.8014 -0.8245
O 0.4540 -2.1211 -0.9107
O 0.5713 1.1333 0.3615
C 1.3321 1.8577 -0.5165
F 1.3318 3.0961 -0.0628
F 2.5823 1.4262 -0.5635
F 0.8317 1.8482 -1.7375
H -0.5813 -0.3059 2.0506
H -0.6527 -1.8134 1.1020
H 0.9663 -2.4585 -1.6490

Rotational constants (GHz): 1.520, 0.613, 0.513

**CN[C@@H](O)[C@H](C)C1CC1, C7H15NO**

24
CN[C@@H](O)[C@H](C)C1CC1
C 1.7981 -0.8711 -2.4391
N 1.0024 -0.8676 -1.2177
C 0.9515 0.4189 -0.5776
O 0.3805 1.4453 -1.3901
C 0.2475 0.3419 0.7791
C 1.0220 -0.5379 1.7520
C -1.1838 -0.1235 0.6562
C -2.1727 0.2728 1.7109
C -2.2923 0.8485 0.3267
H 1.7528 -1.8584 -2.8934
H 2.8372 -0.6694 -2.1810
H 1.4760 -0.1258 -3.1703
H 0.0624 -1.1824 -1.4202
H 1.9831 0.7410 -0.4249
H -0.5727 1.3274 -1.3610
H 0.2288 1.3668 1.1625
H 1.0444 -1.5670 1.3989
H 0.5579 -0.5151 2.7374
H 2.0522 -0.1952 1.8508
H -1.3096 -1.1288 0.2723
H -1.8205 0.9327 2.4904
H -2.9076 -0.4524 2.0235
H -3.1069 0.5087 -0.2948
H -2.0305 1.8906 0.2093

Rotational constants (GHz): 2.526, 1.062, 0.905

**NCN(S)C(=O)O, C2H6N2O2S**

13
NCN(S)C(=O)O
N -0.3253 0.9761 1.4124
C 0.3640 1.1068 0.1440
N 0.5876 -0.2076 -0.4513
S 1.8500 -1.1479 0.1796
C -0.5114 -0.7705 -1.0564
O -1.5570 -0.1818 -1.2183
O -0.2988 -2.0245 -1.4839
H -1.3238 0.9283 1.2627
H -0.1336 1.7643 2.0131
H 1.3440 1.5429 0.3129
H -0.1785 1.6960 -0.5933
H 1.3070 -1.3963 1.3845
H -1.1244 -2.2858 -1.9062

Rotational constants (GHz): 2.479, 2.310, 1.321

**COCCN(C)[N+](=O)[O-], C4H10N2O3**

19
COCCN(C)[N+](=O)[O-]
C 1.6302 0.1545 2.1066
O 1.0452 -0.3667 0.9334
C -0.3487 -0.5269 1.0754
C -0.9063 -0.9946 -0.2508
N -0.7606 -0.0257 -1.3260
C 0.5040 0.1534 -2.0207
N -1.5412 1.0892 -1.2388
O -2.4969 1.0503 -0.4710
O -1.2428 2.0322 -1.9581
H 1.2306 1.1460 2.3367
H 2.6989 0.2290 1.9297
H 1.4511 -0.5042 2.9612
H -0.8182 0.4154 1.3748
H -0.5737 -1.2771 1.8431
H -1.9592 -1.2369 -0.1443
H -0.3717 -1.8846 -0.5763
H 1.1135 0.9227 -1.5506
H 0.3193 0.4200 -3.0562
H 1.0265 -0.7960 -1.9680

Rotational constants (GHz): 2.675, 1.036, 0.958

**C/N=C(\CCC(=O)O)c1ccc([N+](=O)[O-])cc1, C11H12N2O4**

29
C/N=C(\CCC(=O)O)c1ccc([N+](=O)[O-])cc1
C 1.0138 -3.2967 0.6546
N 0.7994 -2.1348 -0.1944
C 0.6843 -0.9745 0.3212
C 0.7499 -0.6426 1.7968
C -0.5315 0.0021 2.3197
C -1.6802 -0.9684 2.3767
O -1.5849 -2.1682 2.3816
O -2.8629 -0.3318 2.4550
C 0.4750 0.1550 -0.6330
C -0.0583 -0.1117 -1.8987
C -0.2500 0.9055 -2.8184
C 0.0993 2.1998 -2.4591
N -0.1003 3.2851 -3.4270
O 0.1864 4.4200 -3.0734
O -0.5397 2.9881 -4.5279
C 0.6291 2.5030 -1.2172
C 0.8105 1.4707 -0.3051
H 2.0125 -3.2695 1.0948
H 0.9458 -4.1872 0.0369
H 0.2764 -3.3628 1.4541
H 1.5824 0.0416 1.9692
H 0.9552 -1.5438 2.3673
H -0.8359 0.8614 1.7250
H -0.3832 0.3657 3.3387
H -3.5400 -1.0173 2.5209
H -0.3103 -1.1321 -2.1439
H -0.6638 0.7159 -3.7961
H 0.8897 3.5221 -0.9804
H 1.2311 1.7054 0.6621

Rotational constants (GHz): 0.882, 0.227, 0.207

**CS(=O)(=O)C1CCN(C2CC2)CC1, C9H17NO2S**

30
CS(=O)(=O)C1CCN(C2CC2)CC1
C 2.9854 -2.1137 -1.9723
S 1.2485 -1.9090 -2.2339
O 1.0627 -1.5199 -3.6033
O 0.5874 -3.0782 -1.7270
C 0.8006 -0.5145 -1.2137
C 1.0647 -0.7548 0.2670
C 0.5629 0.4344 1.0732
N -0.8537 0.6631 0.8339
C -1.3509 1.7125 1.6730
C -2.8013 1.6776 2.0393
C -1.7502 1.3502 3.0691
C -1.1036 0.9536 -0.5713
C -0.6776 -0.2119 -1.4486
H 3.1707 -2.4280 -0.9501
H 3.4986 -1.1855 -2.2090
H 3.2864 -2.8947 -2.6665
H 1.4096 0.3150 -1.5863
H 2.1293 -0.8928 0.4604
H 0.5390 -1.6575 0.5800
H 1.1552 1.3300 0.8135
H 0.7018 0.2495 2.1380
H -0.9024 2.6959 1.5277
H -3.3282 2.6151 2.1264
H -3.3743 0.8511 1.6481
H -1.6434 0.3115 3.3427
H -1.5631 2.0647 3.8556
H -0.5678 1.8670 -0.8844
H -2.1696 1.1423 -0.6938
H -1.2660 -1.0932 -1.1893
H -0.8510 0.0200 -2.4984

Rotational constants (GHz): 1.994, 0.333, 0.315